**Conformers, computed (isolated molecules, atoms numbered as in the SMILES, hydrogens last, ±0.4 kJ/mol)**

O=Cc1nc2ccccc2[nH]1:

| conformer | shape | energy above the lowest (kJ/mol) |
| --- | --- | --- |
| 1 | O1-C2-C3-N4 180° | 0.0 |
| 2 | O1-C2-C3-N4 0° | 28.8 |

17
O=Cc1nc2ccccc2[nH]1 conformer 1, 0.0 kJ/mol
O 1.056 2.241 3.288
C 0.195 2.358 2.442
C 0.040 1.391 1.353
N -0.875 1.457 0.414
C -0.637 0.347 -0.372
C -1.308 -0.093 -1.517
C -0.859 -1.253 -2.118
C 0.238 -1.972 -1.601
C 0.916 -1.555 -0.471
C 0.457 -0.385 0.133
N 0.868 0.312 1.240
H -0.522 3.190 2.431
H -2.147 0.463 -1.908
H -1.354 -1.623 -3.004
H 0.556 -2.875 -2.103
H 1.756 -2.110 -0.079
H 1.621 0.108 1.873

17
O=Cc1nc2ccccc2[nH]1 conformer 2, 28.8 kJ/mol
O 0.009 1.728 3.913
C 0.744 1.258 3.082
C 0.304 0.736 1.776
N -0.922 0.694 1.317
C -0.806 0.130 0.065
C -1.803 -0.154 -0.875
C -1.413 -0.726 -2.070
C -0.060 -1.017 -2.342
C 0.941 -0.746 -1.427
C 0.539 -0.169 -0.222
N 1.231 0.229 0.894
H 1.835 1.187 3.255
H -2.837 0.072 -0.659
H -2.157 -0.958 -2.819
H 0.199 -1.463 -3.291
H 1.975 -0.972 -1.641
H 2.221 0.170 1.044

O=[N+]([O-])c1nc2ccc(O)cc2[nH]1:

| conformer | shape | energy above the lowest (kJ/mol) |
| --- | --- | --- |
| 1 | O1-N2-C4-N5 1°; C8-C9-O10-H16 0° | 0.0 |
| 2 | O1-N2-C4-N5 -180°; C8-C9-O10-H16 179° | 1.1 |

18
O=[N+]([O-])c1nc2ccc(O)cc2[nH]1 conformer 1, 0.0 kJ/mol
O 3.114 -0.876 3.001
N 3.044 -0.301 1.936
O 3.968 0.261 1.349
C 1.764 -0.251 1.264
N 0.661 -0.758 1.712
C -0.252 -0.446 0.719
C -1.617 -0.734 0.645
C -2.305 -0.303 -0.471
C -1.659 0.404 -1.506
O -2.346 0.824 -2.604
C -0.309 0.704 -1.459
C 0.370 0.263 -0.327
N 1.684 0.375 0.058
H -2.110 -1.276 1.438
H -3.364 -0.509 -0.564
H -3.264 0.561 -2.521
H 0.161 1.246 -2.264
H 2.458 0.815 -0.407

18
O=[N+]([O-])c1nc2ccc(O)cc2[nH]1 conformer 2, 1.1 kJ/mol
O -0.316 -1.806 -3.718
N -1.045 -0.901 -3.309
O -1.969 -0.397 -3.911
C -0.746 -0.420 -1.979
N -1.386 0.516 -1.356
C -0.726 0.593 -0.142
C -0.973 1.428 0.953
C -0.162 1.301 2.059
C 0.888 0.359 2.091
O 1.617 0.333 3.240
C 1.158 -0.480 1.024
C 0.326 -0.339 -0.087
N 0.290 -0.984 -1.299
H -1.779 2.146 0.925
H -0.309 1.917 2.934
H 2.297 -0.342 3.173
H 1.966 -1.198 1.058
H 0.867 -1.726 -1.655